Computed bonds broken and formed (gas phase, 298.15 K, bond dissociation enthalpies in kJ/mol, from a machine-learned potential, ±2 kJ/mol)

Cc1ccc(CC(=O)CCO)cc1 + S (hydrogen sulfide) → O=C(CS)CCO + Cc1ccccc1 (toluene): ΔH 30 kJ/mol
  broken: C-C in Cc1ccc(CC(=O)CCO)cc1 408, S-H in S (hydrogen sulfide) 380
  formed: C-S in O=C(CS)CCO 286, C-H in Cc1ccccc1 (toluene) 472

C=C(C)C(=O)CCC(=O)c1ccc(OC)cc1 + ClCl (chlorine) → Cl (hydrogen chloride) + C=C(C)C(=O)CCC(=O)c1ccc(OC)c(Cl)c1: ΔH -115 kJ/mol
  broken: H-C in C=C(C)C(=O)CCC(=O)c1ccc(OC)cc1 470, Cl-Cl in ClCl (chlorine) 242
  formed: H-Cl in Cl (hydrogen chloride) 431, C-Cl in C=C(C)C(=O)CCC(=O)c1ccc(OC)c(Cl)c1 396

C=COc1ccccc1 + C (methane) → C=COc1cccc(C)c1 + [H][H] (hydrogen): ΔH 42 kJ/mol
  broken: C-H in C=COc1ccccc1 471, C-H in C (methane) 438
  formed: C-C in C=COc1cccc(C)c1 432, H-H in [H][H] (hydrogen) 435